Enthalpies of isomers of C8H14OSi, computed (isolated molecules, 298.15 K, ±0.8 kJ/mol)

| isomer | enthalpy above the lowest of these (kJ/mol) |
| --- | --- |
| C=C[C@@H](C=O)C[C@@H]([SiH3])C=C | 1.2 |
| C=C[C@@H](C=O)C[C@H]([SiH3])C=C | 0.0 |